Calculated interaction energies (gas phase, molecules kept rigid in the shapes that they have in contact, zero with the same shapes far apart, ±0.4 kJ/mol)

**acetate (CC(=O)[O-]) and hydrogen cyanide (C#N), O···H**

distance (Å): energy (kJ/mol)
1.25: -67.1
1.45: -100.6
1.65: -108.0
1.85: -104.0
2.05: -95.5
2.35: -81.3
2.65: -68.5
3.15: -52.1
3.65: -40.7
4.65: -26.8
5.65: -18.7
7.65: -10.7

**C=C[C@@H](O)[SiH3] and c1cnc[nH]1, H···N**

1.47: -15.7
1.67: -37.9
1.87: -42.8
2.07: -40.2
2.27: -35.0
2.57: -26.5
2.87: -19.5
3.37: -11.7
3.87: -7.2
4.87: -3.1
5.87: -1.5
7.87: -0.6